Calculated positions (Å) and forces (kJ/mol/Å, ±0.9), distorted molecules. Atoms in the order of the SMILES, hydrogens last

# O[C@@H](CF)[C@H](O)OC(F)(F)F

Energy above the relaxed shape: 18.0 kJ/mol

atom	x (Å)	y (Å)	z (Å)	Fx (kJ/mol/Å)	Fy (kJ/mol/Å)	Fz (kJ/mol/Å)
O1	-2.309	0.533	-0.434	-5.8	-216.3	-243.4
C2	-1.141	0.364	0.329	-0.6	-11.0	-9.3
C3	-1.242	-0.817	1.270	-0.4	0.2	2.9
F4	-1.306	-2.005	0.532	1.0	-0.9	-0.2
C5	0.065	0.287	-0.604	-0.3	4.5	1.0
O6	-0.046	-0.716	-1.549	-0.3	-2.6	-2.3
O7	1.202	0.095	0.249	3.4	0.2	0.0
C8	2.363	0.625	-0.181	-0.7	-0.4	3.4
F9	2.740	0.157	-1.366	0.1	0.4	-1.9
F10	3.297	0.334	0.707	-1.2	0.7	-1.2
F11	2.290	1.957	-0.292	0.3	-1.8	0.1
H12	-2.291	-0.185	-1.211	5.0	225.6	251.5
H13	-1.032	1.256	0.947	-1.2	3.0	-0.1
H14	-2.159	-0.747	1.849	0.5	0.5	-0.9
H15	-0.375	-0.883	1.923	-0.5	-0.7	-0.7
H16	0.168	1.221	-1.152	0.1	-0.6	0.5
H17	-0.224	-1.543	-1.087	0.8	-0.7	0.7

# CCN(C(=O)O)C1CC1

Energy above the relaxed shape: 59.0 kJ/mol

atom	x (Å)	y (Å)	z (Å)	Fx (kJ/mol/Å)	Fy (kJ/mol/Å)	Fz (kJ/mol/Å)
C1	-0.835	1.557	-1.619	103.9	76.0	39.6
C2	0.006	1.586	-0.294	-773.5	-610.3	44.8
N3	0.465	0.181	-0.020	88.1	100.0	-26.9
C4	1.674	-0.095	-0.578	-12.3	-21.4	14.6
O5	2.402	0.718	-1.105	5.6	5.8	-2.5
O6	2.008	-1.403	-0.475	8.4	-7.2	-4.8
C7	-0.434	-0.867	0.367	-10.9	37.9	-8.1
C8	-1.192	-0.688	1.651	-2.7	1.0	3.8
C9	-0.096	-1.709	1.553	5.3	3.5	3.1
H10	-0.157	1.332	-2.440	-7.6	-0.4	-10.7
H11	-1.249	2.552	-1.780	-5.5	0.6	-13.1
H12	-1.659	0.844	-1.636	17.5	-4.8	38.3
H13	-0.761	1.746	0.530	115.9	33.8	-74.1
H14	0.731	2.208	-0.291	471.6	386.7	0.9
H15	2.880	-1.458	-0.881	-2.0	-0.9	-0.2
H16	-0.960	-1.356	-0.444	0.4	0.9	-1.0
H17	-0.982	0.203	2.224	0.3	-1.3	-1.5
H18	-2.216	-1.024	1.680	-0.4	-0.2	0.0
H19	0.836	-1.487	2.049	-1.5	-0.4	-0.5
H20	-0.360	-2.754	1.510	-0.4	0.4	-1.5